Electron affinities of radicals (calculated, gas phase, 298.15 K, ±0.7 kcal/mol)

radical	anion	electron affinity (kcal/mol)
O=S(=O)(C#CC1=C[N]N=N1)c1cccc(C=NO)c1	O=S(=O)(C#Cc1c[n-]nn1)c1cccc(C=NO)c1	99.2
O=S(=O)([C]1CCc2[nH]ccc2C1)C(Cc1ncn[nH]1)c1nncs1	O=S(=O)([C-]1CCc2[nH]ccc2C1)C(Cc1ncn[nH]1)c1nncs1	60.8
O=S(=O)(C1CCC2=C(C=C[N]2)C1)C(Cc1ncn[nH]1)c1nncs1	O=S(=O)(C1CCc2[n-]ccc2C1)C(Cc1ncn[nH]1)c1nncs1	60.1
O=S(=O)([C](Cc1ncn[nH]1)c1nncs1)C1CCc2[nH]ccc2C1	O=S(=O)([C-](Cc1ncn[nH]1)c1nncs1)C1CCc2[nH]ccc2C1	76.2
O=S(=O)(C1CCc2[nH]ccc2C1)C(CC1=NC=N[N]1)c1nncs1	O=S(=O)(C1CCc2[nH]ccc2C1)C(Cc1ncn[n-]1)c1nncs1	87.2
O=S(=O)([CH]C#Cc1ncc[nH]1)C1CCCOC1(Cl)C(F)F	O=S(=O)([CH-]C#Cc1ncc[nH]1)C1CCCOC1(Cl)C(F)F	67.9
O=S(=O)(CC#CC1=NC=C[N]1)C1CCCOC1(Cl)C(F)F	O=S(=O)(CC#Cc1ncc[n-]1)C1CCCOC1(Cl)C(F)F	74.8
O=S(=O)([CH]C12CCCC1CCC2)c1ccccn1	O=S(=O)([CH-]C12CCCC1CCC2)c1ccccn1	50.1
O=S(=O)([CH]C1Cc2nncnc2SC1O)Nc1ccncc1	O=S(=O)([CH-]C1Cc2nncnc2SC1O)Nc1ccncc1	67.4
[O]C1Sc2ncnnc2CC1CS(=O)(=O)Nc1ccncc1	O=S(=O)(CC1Cc2nncnc2SC1[O-])Nc1ccncc1	98.8
O=S(=O)(CC1Cc2nncnc2SC1O)[N]c1ccncc1	O=S(=O)(CC1Cc2nncnc2SC1O)[N-]c1ccncc1	98.0
O=S(=O)([CH]C=Nc1ccccc1)C1CS1	O=S(=O)([CH-]C=Nc1ccccc1)C1CS1	66.7
O=S(=O)(CC=Nc1ccccc1)[C]1CS1	O=S(=O)(CC=Nc1ccccc1)[C-]1CS1	58.2
O=S(=O)([CH]CO)C1CC1	O=S(=O)([CH-]CO)C1CC1	54.1
[O]CCS(=O)(=O)C1CC1	O=S(=O)(CC[O-])C1CC1	61.4
O=S(=O)(CCO)[C]1CC1	O=S(=O)(CCO)[C-]1CC1	56.0